## Calculated enthalpies of isomers (gas phase, 298.15 K, ±0.8 kJ/mol)

### C5H6F3NO3

| isomer | enthalpy above the lowest of these (kJ/mol) |
| --- | --- |
| NCOC(=O)/C=C/OC(F)(F)F | 0 |
| NCOC(=O)/C=C\OC(F)(F)F | 14 |

### C2H3N5OS

| isomer | enthalpy above the lowest of these (kJ/mol) |
| --- | --- |
| O/N=C/n1nnnc1S | 0 |
| O/N=C\n1nnnc1S | 11 |

### C6H12BrN

| isomer | enthalpy above the lowest of these (kJ/mol) |
| --- | --- |
| N[C@@H]1CCC[C@H](Br)C1 | 0 |
| N[C@@H]1CCC[C@@H](Br)C1 | 0 |